Proton affinities of CSc1oc(Cc2ccccc2)cc1[N+](=O)[O-] (calculated, gas phase, 298.15 K, from a machine-learned potential, ±0.03 eV):

{"ion_formed": "C[SH+]c1oc(Cc2ccccc2)cc1[N+](=O)[O-]", "atom": "S", "proton_affinity_ev": 8.323}